Bonds broken and formed, calculated (isolated molecules, 298.15 K, bond dissociation enthalpies in kcal/mol, machine-learned potential, ±0.5 kcal/mol)

Cc1ncc(CO)s1 + chloromethane, CCl -> methane, C + OCc1cnc(CCl)s1; broken H-C in Cc1ncc(CO)s1 89.0, C-Cl in chloromethane, CCl 83.6; formed H-C in methane, C 104.7, C-Cl in OCc1cnc(CCl)s1 68.9; ΔH 172.6 - 173.6 = -1.0 kcal/mol

N#CC(N)(CO)CCF + hydrogen chloride, Cl -> N#CC(N)(CO)CC(F)Cl + hydrogen, [H][H]; broken C-H in N#CC(N)(CO)CCF 100.4, Cl-H in hydrogen chloride, Cl 103.0; formed C-Cl in N#CC(N)(CO)CC(F)Cl 84.2, H-H in hydrogen, [H][H] 104.1; ΔH 203.4 - 188.3 = 15.1 kcal/mol

CC(CCl)CBr + hydrogen chloride, Cl -> CC(CBr)C(Cl)Cl + hydrogen, [H][H]; broken C-H in CC(CCl)CBr 98.2, Cl-H in hydrogen chloride, Cl 103.0; formed C-Cl in CC(CBr)C(Cl)Cl 79.8, H-H in hydrogen, [H][H] 104.1; ΔH 201.2 - 183.9 = 17.3 kcal/mol

O=NOCCCCBr + hydrogen fluoride, F -> FCCCCBr + O=NO; broken C-O in O=NOCCCCBr 60.2, F-H in hydrogen fluoride, F 136.3; formed C-F in FCCCCBr 113.3, O-H in O=NO 78.9; ΔH 196.5 - 192.2 = 4.3 kcal/mol